Weakest bonds of unstable molecules (computed, gas phase, 298.15 K, ±0.02 eV):

| molecule | weakest bond | bond dissociation enthalpy (eV) |
| --- | --- | --- |
| CC(=O)OOCOC(F)(F)F | O-O | 1.478 |